**Computed bonds broken and formed (gas phase, 298.15 K, bond dissociation enthalpies in kJ/mol, ±2 kJ/mol)**

O=CC=NC(=O)Cc1ccco1 + N (ammonia) -> NC(=O)Cc1ccco1 + N=CC=O
Broken: C-N in O=CC=NC(=O)Cc1ccco1 325, N-H in N (ammonia) 449
Formed: C-N in NC(=O)Cc1ccco1 421, N-H in N=CC=O 381
ΔH = 774 - 802 = -28 kJ/mol

CC(=O)OC1CCN([N+](=O)[O-])C1 + [H][H] (hydrogen) -> O=[N+]([O-])N1CCC(O)C1 + CC=O (acetaldehyde)
Broken: O-C in CC(=O)OC1CCN([N+](=O)[O-])C1 422, H-H in [H][H] (hydrogen) 435
Formed: O-H in O=[N+]([O-])N1CCC(O)C1 446, C-H in CC=O (acetaldehyde) 373
ΔH = 857 - 819 = 38 kJ/mol

O=[N+]([O-])c1cc2cccc(F)c2[nH]1 + S (hydrogen sulfide) -> O=[N+]([O-])c1cc2cccc(S)c2[nH]1 + F (hydrogen fluoride)
Broken: C-F in O=[N+]([O-])c1cc2cccc(F)c2[nH]1 526, S-H in S (hydrogen sulfide) 380
Formed: C-S in O=[N+]([O-])c1cc2cccc(S)c2[nH]1 377, F-H in F (hydrogen fluoride) 570
ΔH = 906 - 947 = -41 kJ/mol